Computed electron affinities of radicals (gas phase, 298.15 K, ±1.9 kJ/mol):

| radical | anion | electron affinity (kJ/mol) |
| --- | --- | --- |
| [O]CCC(Br)CO | [O-]CCC(Br)CO | 279 |
| [O]CC(Br)CCO | [O-]CC(Br)CCO | 311 |
| [O]CCC(CO)CF | [O-]CCC(CO)CF | 278 |
| [O]CC(CF)CCO | [O-]CC(CF)CCO | 282 |
| [O]CCCC(CO)C(F)(F)F | [O-]CCCC(CO)C(F)(F)F | 291 |
| [O]CC(CCCO)C(F)(F)F | [O-]CC(CCCO)C(F)(F)F | 291 |
| [O]CCCC(F)F | [O-]CCCC(F)F | 220 |
| [O]CCCC1CCC1 | [O-]CCCC1CCC1 | 182 |
| [C]#CC(Cl)CBr | [C-]#CC(Cl)CBr | 357 |
| [C]#CCC(C)Cl | [C-]#CCC(C)Cl | 311 |